Bond lengths and angles, calculated (isolated molecules, atoms numbered as in the SMILES, hydrogens last)

O=C1[C@H](OC(F)(F)F)CC[C@H]1Cl:

| bond | length (Å) |
| --- | --- |
| O1=C2 | 1.196 |
| C2-C3 | 1.532 |
| C3-O4 | 1.422 |
| O4-C5 | 1.341 |
| C5-F6 | 1.317 |
| C5-F7 | 1.335 |
| C5-F8 | 1.341 |
| C3-C9 | 1.522 |
| C9-C10 | 1.534 |
| C10-C11 | 1.524 |
| C11-Cl12 | 1.766 |
| C11-C2 | 1.530 |
| C3-H13 | 1.094 |
| C9-H14 | 1.091 |
| C9-H15 | 1.086 |
| C10-H16 | 1.091 |
| C10-H17 | 1.086 |
| C11-H18 | 1.091 |

| angle | value (degrees) |
| --- | --- |
| O1-C2-C3 | 125.8 |
| O1-C2-C11 | 127.0 |
| C3-C2-C11 | 107.2 |
| C2-C3-O4 | 109.0 |
| C2-C3-C9 | 104.3 |
| O4-C3-C9 | 115.2 |
| C3-O4-C5 | 115.3 |
| O4-C5-F6 | 108.3 |
| O4-C5-F7 | 112.5 |
| O4-C5-F8 | 112.3 |
| F6-C5-F7 | 108.7 |
| F6-C5-F8 | 108.5 |
| F7-C5-F8 | 106.4 |
| C3-C9-C10 | 102.6 |

O=C(O)c1ccoc1:

| bond | length (Å) |
| --- | --- |
| O1=C2 | 1.205 |
| C2-O3 | 1.351 |
| C2-C4 | 1.462 |
| C4:C5 | 1.433 |
| C5:C6 | 1.351 |
| C6:O7 | 1.367 |
| O7:C8 | 1.348 |
| C8:C4 | 1.360 |
| O3-H9 | 0.965 |
| C5-H10 | 1.074 |
| C6-H11 | 1.073 |
| C8-H12 | 1.074 |

| angle | value (degrees) |
| --- | --- |
| O1-C2-O3 | 122.8 |
| O1-C2-C4 | 124.9 |
| O3-C2-C4 | 112.3 |
| C2-C4-C5 | 126.3 |
| C2-C4-C8 | 127.4 |
| C5-C4-C8 | 106.4 |
| C4-C5-C6 | 105.6 |
| C5-C6-O7 | 110.7 |
| C6-O7-C8 | 106.9 |
| O7-C8-C4 | 110.4 |

COC(=O)CC(=O)/C=C\CCO:

| bond | length (Å) |
| --- | --- |
| C1-O2 | 1.439 |
| O2-C3 | 1.330 |
| C3=O4 | 1.209 |
| C3-C5 | 1.509 |
| C5-C6 | 1.525 |
| C6=O7 | 1.210 |
| C6-C8 | 1.486 |
| C8=C9 | 1.337 |
| C9-C10 | 1.494 |
| C10-C11 | 1.525 |
| C11-O12 | 1.415 |
| C1-H13 | 1.087 |
| C1-H14 | 1.083 |
| C1-H15 | 1.086 |
| C5-H16 | 1.088 |
| C5-H17 | 1.086 |
| C8-H18 | 1.083 |
| C9-H19 | 1.085 |
| C10-H20 | 1.089 |
| C10-H21 | 1.093 |
| C11-H22 | 1.093 |
| C11-H23 | 1.090 |
| O12-H24 | 0.964 |

| angle | value (degrees) |
| --- | --- |
| C1-O2-C3 | 114.7 |
| O2-C3-O4 | 124.2 |
| O2-C3-C5 | 112.6 |
| O4-C3-C5 | 123.2 |
| C3-C5-C6 | 106.8 |
| C5-C6-O7 | 121.2 |
| C5-C6-C8 | 115.0 |
| O7-C6-C8 | 123.7 |
| C6-C8-C9 | 123.1 |
| C8-C9-C10 | 126.3 |
| C9-C10-C11 | 111.1 |
| C10-C11-O12 | 112.9 |